Geometry and vibrations of C=CC/C=N\CC(C)=O, C7H11NO (computed, isolated molecules, Å, at the energy minimum)

Vibrational wavenumbers, cm⁻¹: 50, 75, 92, 106, 129, 160, 258, 291, 368, 428, 460, 480, 576, 631, 676, 792, 855, 895, 937, 946, 962, 965, 1032, 1046, 1076, 1087, 1153, 1198, 1242, 1260, 1298, 1318, 1361, 1397, 1417, 1454, 1474, 1475, 1485, 1488, 1686, 1718, 1784, 2997, 3037, 3044, 3083, 3095, 3113, 3115, 3142, 3164, 3181, 3236
Zero-point energy: 441 kJ/mol
Entropy at 298.15 K (vibrations below 60 cm^-1 counted as 60): 419.0 J/(mol K)
Rotational constants (GHz): 3.059, 0.925, 0.775

20
C=CC/C=N\CC(C)=O C7H11NO
O 0.804 1.024 1.076
N -1.439 1.009 -0.603
C -0.486 -1.936 1.100
H 2.835 2.389 0.425
C -0.922 -3.145 1.450
C 2.055 2.495 -0.321
C -0.145 1.433 -1.085
H -0.801 -3.515 2.457
H 0.328 -1.056 -0.666
H -0.258 2.393 -1.590
H -0.009 -1.290 1.827
H -1.051 -2.126 -0.940
C -1.607 -0.201 -0.252
H -1.406 -3.797 0.735
H 1.706 3.528 -0.341
C 0.896 1.594 0.015
C -0.642 -1.360 -0.277
H 0.294 0.746 -1.820
H -2.598 -0.450 0.124
H 2.445 2.265 -1.313